Calculated bond strengths (gas phase, 298.15 K, machine-learned potential, ±2 kJ/mol)

**CC(=O)CCC(=N)OCOc1ccccc1**

bond: radicals formed | bond dissociation enthalpy (kJ/mol)
C-H: CC(=O)CCC(=N)OCOc1[c]cccc1 + [H] (hydrogen atom) | 481
C-H: CC(=O)CCC(=N)OCOc1cc[c]cc1 + [H] (hydrogen atom) | 476
C-H: CC(=O)CCC(=N)OCOc1c[c]ccc1 + [H] (hydrogen atom) | 470
C-O: CC(=O)CCC(=N)OC[O] + [c]1ccccc1 (phenyl radical) | 423
C-H: CC(=O)CCC(=N)O[CH]Oc1ccccc1 + [H] (hydrogen atom) | 419
N-H: CC(=O)CCC(=[N])OCOc1ccccc1 + [H] (hydrogen atom) | 415
C-C: [CH2]CC(C)=O + N=[C]OCOc1ccccc1 | 407
C-O: CC(=O)CC[C]=N + [O]COc1ccccc1 | 406
C-H: [CH2]C(=O)CCC(=N)OCOc1ccccc1 + [H] (hydrogen atom) | 404
C-H: CC(=O)[CH]CC(=N)OCOc1ccccc1 + [H] (hydrogen atom) | 392
C-H: CC(=O)C[CH]C(=N)OCOc1ccccc1 + [H] (hydrogen atom) | 391
C-C: [CH3] (methyl radical) + N=C(CC[C]=O)OCOc1ccccc1 | 365
C-C: C[C]=O (acetyl radical) + [CH2]CC(=N)OCOc1ccccc1 | 363
C-O: CC(=O)CCC(=N)[O] + [CH2]Oc1ccccc1 | 341
C-C: [CH2]C(C)=O + [CH2]C(=N)OCOc1ccccc1 | 338
C-O: [CH2]OC(=N)CCC(C)=O + [O]c1ccccc1 (phenoxy radical) | 298

**O=C1C=C(O)C(=O)O1**

C-O: O=C1[C]=CC(=O)O1 + [OH] (hydroxyl radical) | 509
C-H: O=C1[C]=C(O)C(=O)O1 + [H] (hydrogen atom) | 507
O-H: [O]C1=CC(=O)OC1=O + [H] (hydrogen atom) | 404

**COCOC(=O)NCS(C)(=O)=O**

N-H: COCOC(=O)[N]CS(C)(=O)=O + [H] (hydrogen atom) | 468
C-H: [CH2]S(=O)(=O)CNC(=O)OCOC + [H] (hydrogen atom) | 435
C-N: COCO[C]=O + CS(=O)(=O)C[NH] | 427
C-N: COCOC([NH])=O + [CH2]S(C)(=O)=O | 418
C-H: CO[CH]OC(=O)NCS(C)(=O)=O + [H] (hydrogen atom) | 414
C-O: COC[O] + CS(=O)(=O)CN[C]=O | 411
C-H: [CH2]OCOC(=O)NCS(C)(=O)=O + [H] (hydrogen atom) | 406
C-H: COCOC(=O)N[CH]S(C)(=O)=O + [H] (hydrogen atom) | 401
C-O: [CH2]OC + CS(=O)(=O)CNC([O])=O | 385
C-O: C[O] (methoxy radical) + [CH2]OC(=O)NCS(C)(=O)=O | 375
C-O: [CH3] (methyl radical) + CS(=O)(=O)CNC(=O)OC[O] | 346
C-S: COCOC(=O)NC[S](=O)=O + [CH3] (methyl radical) | 301
C-S: [CH2]NC(=O)OCOC + C[S](=O)=O | 276

**COC(=O)c1ccc2c(OC)c[nH]c2c1**

C-H: COC(=O)c1ccc2c(OC)[c][nH]c2c1 + [H] (hydrogen atom) | 481
C-H: COC(=O)c1[c]c2[nH]cc(OC)c2cc1 + [H] (hydrogen atom) | 480
C-H: COC(=O)c1c[c]c2c(OC)c[nH]c2c1 + [H] (hydrogen atom) | 478
C-H: COC(=O)c1[c]cc2c(OC)c[nH]c2c1 + [H] (hydrogen atom) | 477
C-C: CO[C]=O + COc1c[nH]c2c[c]ccc12 | 456
C-O: COC(=O)c1ccc2[c]c[nH]c2c1 + C[O] (methoxy radical) | 438
C-O: C[O] (methoxy radical) + COc1c[nH]c2cc([C]=O)ccc12 | 418
C-H: [CH2]OC(=O)c1ccc2c(OC)c[nH]c2c1 + [H] (hydrogen atom) | 414
C-H: [CH2]Oc1c[nH]c2cc(C(=O)OC)ccc12 + [H] (hydrogen atom) | 409
C-O: [CH3] (methyl radical) + COc1c[nH]c2cc(C([O])=O)ccc12 | 363
N-H: COC(=O)c1ccc2c(c1)[N]C=C2OC + [H] (hydrogen atom) | 355
C-O: COC(=O)c1ccc2c([O])c[nH]c2c1 + [CH3] (methyl radical) | 229

**CSc1cccc(NCC(N)=O)c1**

N-H: CSc1cccc(NCC([NH])=O)c1 + [H] (hydrogen atom) | 480
C-H: CSc1cc[c]c(NCC(N)=O)c1 + [H] (hydrogen atom) | 477
C-H: CSc1[c]ccc(NCC(N)=O)c1 + [H] (hydrogen atom) | 476
C-H: CSc1c[c]cc(NCC(N)=O)c1 + [H] (hydrogen atom) | 471
C-H: CSc1[c]c(NCC(N)=O)ccc1 + [H] (hydrogen atom) | 469
C-N: CSc1cccc(NC[C]=O)c1 + [NH2] (amino radical) | 428
C-N: CSc1c[c]ccc1 + [NH]CC(N)=O | 422
C-H: [CH2]Sc1cccc(NCC(N)=O)c1 + [H] (hydrogen atom) | 395
N-H: CSc1cccc([N]CC(N)=O)c1 + [H] (hydrogen atom) | 374
C-S: C[S] + NC(=O)CNc1c[c]ccc1 | 364
C-H: CSc1cccc(N[CH]C(N)=O)c1 + [H] (hydrogen atom) | 363
C-C: [CH2]Nc1cccc(SC)c1 + N[C]=O | 338
C-N: CSc1cccc([NH])c1 + [CH2]C(N)=O | 301
C-S: [CH3] (methyl radical) + NC(=O)CNc1cccc([S])c1 | 285

**C=CCNS(=O)(=O)CC1CC1**

C-H: [CH]=CCNS(=O)(=O)CC1CC1 + [H] (hydrogen atom) | 469
C-H: C=[C]CNS(=O)(=O)CC1CC1 + [H] (hydrogen atom) | 458
C-H: C=CCNS(=O)(=O)CC1[CH]C1 + [H] (hydrogen atom) | 457
C-H: C=CCNS(=O)(=O)C[C]1CC1 + [H] (hydrogen atom) | 449
C-C: [CH2]S(=O)(=O)NCC=C + [CH]1CC1 | 426
N-H: C=CC[N]S(=O)(=O)CC1CC1 + [H] (hydrogen atom) | 422
C-H: C=CCNS(=O)(=O)[CH]C1CC1 + [H] (hydrogen atom) | 408
C-C: [CH]=C (vinyl radical) + [CH2]NS(=O)(=O)CC1CC1 | 403
C-H: C=C[CH]NS(=O)(=O)CC1CC1 + [H] (hydrogen atom) | 336
N-S: C=CC[NH] + O=[S](=O)CC1CC1 | 313
C-N: [CH2]C=C (allyl radical) + [NH]S(=O)(=O)CC1CC1 | 309
C-S: C=CCN[S](=O)=O + [CH2]C1CC1 | 302

**CCOC(=O)c1cccc(SC)c1**

C-H: CCOC(=O)c1[c]ccc(SC)c1 + [H] (hydrogen atom) | 478
C-H: CCOC(=O)c1[c]c(SC)ccc1 + [H] (hydrogen atom) | 478
C-H: CCOC(=O)c1cc[c]c(SC)c1 + [H] (hydrogen atom) | 472
C-H: CCOC(=O)c1c[c]cc(SC)c1 + [H] (hydrogen atom) | 472
C-C: CCO[C]=O + CSc1c[c]ccc1 | 450
C-H: [CH2]COC(=O)c1cccc(SC)c1 + [H] (hydrogen atom) | 430
C-O: CC[O] + CSc1cccc([C]=O)c1 | 421
C-H: C[CH]OC(=O)c1cccc(SC)c1 + [H] (hydrogen atom) | 408
C-H: [CH2]Sc1cccc(C(=O)OCC)c1 + [H] (hydrogen atom) | 395
C-C: [CH3] (methyl radical) + [CH2]OC(=O)c1cccc(SC)c1 | 377
C-O: [CH2]C (ethyl radical) + CSc1cccc(C([O])=O)c1 | 375
C-S: CCOC(=O)c1c[c]ccc1 + C[S] | 363
C-S: CCOC(=O)c1cccc([S])c1 + [CH3] (methyl radical) | 285

**C1CNOC1**

C-H: [CH]1CNOC1 + [H] (hydrogen atom) | 416
C-H: [CH]1CCNO1 + [H] (hydrogen atom) | 393
C-H: [CH]1CCON1 + [H] (hydrogen atom) | 392
N-H: C1C[N]OC1 + [H] (hydrogen atom) | 323